# Computed torsional profiles (isolated molecules, the rest relaxed at each angle, atoms numbered as in the SMILES, hydrogens last, machine-learned potential, ±0.1 kcal/mol)

## C1=C[C@@H](c2ccccc2)C1

C2-C3-C4-C5 angle (degrees)	relative energy (kcal/mol)
-150	0.0
-120	0.3
-90	1.7
-60	1.7
-30	1.0
0	0.4
30	0.0
60	0.4
90	1.8
120	1.8
150	1.0
180	0.4

## N#CC[C@@H](F)Cl

C2-C3-C4-F5 angle (degrees)	relative energy (kcal/mol)
-150	2.9
-120	5.1
-90	2.6
-60	0.8
-30	2.9
0	5.1
30	2.5
60	0.0
90	1.4
120	3.2
150	1.3
180	0.1

## C[C@@H]1C=C1C(N)=O

C3-C4-C5-N6 angle (degrees)	relative energy (kcal/mol)
-150	0.4
-120	1.7
-90	2.2
-60	1.2
-30	0.6
0	0.4
30	0.5
60	1.0
90	2.0
120	1.9
150	0.5
180	0.0

## C1=CC[C@@H](c2cccs2)CC1

C3-C4-C5-C6 angle (degrees)	relative energy (kcal/mol)
-150	0.4
-120	0.0
-90	0.2
-60	1.0
-30	0.9
0	0.5
30	0.5
60	0.5
90	0.5
120	0.4
150	1.0
180	1.1